# Enthalpies of isomers (calculated, gas phase, 298.15 K)

## C11H12N2 (±0.6 kcal/mol)

| isomer | relative enthalpy (kcal/mol) |
| --- | --- |
| CN(C)c1cccc(/C=C\C#N)c1 | 25.2 |
| CN(C)c1cccc2cccnc12 | 11.3 |
| CCc1cc(-c2ccccc2)[nH]n1 | 6.0 |
| Cc1ccc2nc(C3CC3)[nH]c2c1 | 6.0 |
| c1cc2[nH]ncc2c2c1CCCC2 | 0.0 |

## C12H11NO4 (±0.3 kcal/mol)

| isomer | relative enthalpy (kcal/mol) |
| --- | --- |
| C=CO[C@@H](C=O)/C=C\c1ccc([N+](=O)[O-])cc1 | 1.4 |
| C=CO[C@@H](C=O)/C=C/c1ccc([N+](=O)[O-])cc1 | 0.0 |

## C16H21NO3 (±0.3 kcal/mol)

| isomer | relative enthalpy (kcal/mol) |
| --- | --- |
| O=C(Oc1ccccn1)[C@@H]1COC[C@H]2CCCC[C@H]2C1 | 5.3 |
| O=C(Oc1ccccn1)[C@@H]1COC[C@@H]2CCCC[C@H]2C1 | 2.6 |
| O=C(Oc1ccccn1)[C@@H]1COC[C@@H]2CCCC[C@@H]2C1 | 1.9 |
| O=C(Oc1ccccn1)[C@@H]1COC[C@H]2CCCC[C@@H]2C1 | 0.0 |

## C6H11ClO4 (±0.5 kcal/mol)

| isomer | relative enthalpy (kcal/mol) |
| --- | --- |
| COC(=O)[C@@](O)(CCCl)OC | 14.4 |
| COC(=O)C[C@@](O)(CCl)OC | 10.4 |
| CO[C@@](O)(CCl)CCC(=O)O | 0.0 |